## Bond dissociation enthalpies (computed, isolated molecules, 298.15 K, machine-learned potential, ±0.5 kcal/mol)

### C=CC(C=O)COC

| bond | radicals formed | bond dissociation enthalpy (kcal/mol) |
| --- | --- | --- |
| C-C | C=C[CH]C=O + [CH2]OC | 65.5 |
| C-C | C=C[CH]COC + formyl radical ([CH]=O) | 68.4 |
| C-H | C=C[C](C=O)COC + hydrogen atom ([H]) | 79.6 |
| C-O | C=CC(C=O)C[O] + methyl radical ([CH3]) | 84.3 |
| C-O | [CH2]C(C=C)C=O + methoxy radical (C[O]) | 85.5 |
| C-H | C=CC([C]=O)COC + hydrogen atom ([H]) | 89.5 |
| C-C | vinyl radical ([CH]=C) + COC[CH]C=O | 90.6 |
| C-H | C=CC([CH]OC)C=O + hydrogen atom ([H]) | 95.1 |
| C-H | [CH2]OCC(C=C)C=O + hydrogen atom ([H]) | 96.4 |
| C-H | C=[C]C(C=O)COC + hydrogen atom ([H]) | 109.0 |
| C-H | [CH]=CC(C=O)COC + hydrogen atom ([H]) | 111.3 |

### C#CC1CCC1CCO

| bond | radicals formed | bond dissociation enthalpy (kcal/mol) |
| --- | --- | --- |
| C-C | C#CC1CCC1[CH2] + [CH2]O | 87.3 |
| C-H | C#C[C]1CCC1CCO + hydrogen atom ([H]) | 90.1 |
| C-C | C#CC1[CH]CC1 + [CH2]CO | 94.0 |
| C-O | C#CC1CCC1C[CH2] + hydroxyl radical ([OH]) | 95.7 |
| C-H | C#CC1CCC1C[CH]O + hydrogen atom ([H]) | 96.5 |
| C-H | C#CC1CCC1[CH]CO + hydrogen atom ([H]) | 99.1 |
| C-H | C#CC1CC[C]1CCO + hydrogen atom ([H]) | 99.5 |
| C-H | C#CC1[CH]CC1CCO + hydrogen atom ([H]) | 101.9 |
| C-H | C#CC1C[CH]C1CCO + hydrogen atom ([H]) | 101.9 |
| O-H | C#CC1CCC1CC[O] + hydrogen atom ([H]) | 106.4 |
| C-C | [C]#C + OCCC1[CH]CC1 | 129.2 |
| C-H | [C]#CC1CCC1CCO + hydrogen atom ([H]) | 132.9 |

### C=CCOC(C=C)CN

| bond | radicals formed | bond dissociation enthalpy (kcal/mol) |
| --- | --- | --- |
| C-C | C=C[CH]OCC=C + [CH2]N | 65.9 |
| C-O | allyl radical ([CH2]C=C) + C=CC([O])CN | 71.0 |
| C-O | C=CC[O] + C=C[CH]CN | 74.7 |
| C-H | C=C[CH]OC(C=C)CN + hydrogen atom ([H]) | 80.4 |
| C-H | C=CCO[C](C=C)CN + hydrogen atom ([H]) | 84.2 |
| C-N | [CH2]C(C=C)OCC=C + amino radical ([NH2]) | 87.8 |
| C-H | C=CCOC([CH]N)C=C + hydrogen atom ([H]) | 92.6 |
| C-C | vinyl radical ([CH]=C) + [CH2]OC(C=C)CN | 97.1 |
| C-C | C=CCO[CH]CN + vinyl radical ([CH]=C) | 97.6 |
| N-H | C=CCOC(C=C)C[NH] + hydrogen atom ([H]) | 100.5 |
| C-H | C=[C]C(CN)OCC=C + hydrogen atom ([H]) | 109.0 |
| C-H | C=[C]COC(C=C)CN + hydrogen atom ([H]) | 109.4 |
| C-H | [CH]=CC(CN)OCC=C + hydrogen atom ([H]) | 111.0 |
| C-H | [CH]=CCOC(C=C)CN + hydrogen atom ([H]) | 111.1 |